## Spider of single atoms of C and N, C19N20, calculated

Start (Å):
N 1.45 -0.11 0.04
C 0.76 1.12 0.04
N -0.30 1.21 -0.02
C -1.15 0.55 0.01
N -1.18 -0.55 0.08
C -0.33 -1.24 0.08
N 0.81 -1.11 0.03
C 2.40 1.01 0.61
N 3.48 1.42 1.13
C 4.31 1.79 0.04
N 5.10 2.15 -0.91
C 0.91 2.51 0.70
N 1.37 3.46 1.12
C 1.84 4.28 0.05
N 1.96 5.04 -0.98
C -1.02 2.50 0.64
N -1.48 3.47 1.09
C -1.81 4.30 -0.11
N -2.11 5.13 -0.87
C -2.48 1.05 0.67
N -3.43 1.36 1.10
C -4.38 1.66 0.03
N -5.11 2.16 -1.00
C -2.57 -1.05 0.58
N -3.47 -1.51 1.13
C -4.33 -1.84 0.13
N -5.10 -2.16 -0.84
C -1.11 -2.44 0.70
N -1.44 -3.46 1.13
C -1.83 -4.29 0.08
N -2.16 -5.14 -0.92
C 0.95 -2.35 0.75
N 1.53 -3.47 1.04
C 1.95 -4.14 0.13
N 2.26 -5.12 -0.99
C 2.43 -1.01 0.73
N 3.55 -1.48 1.11
C 4.38 -1.66 0.12
N 5.10 -2.05 -1.03

Relaxed: C17N18 and C2N2
Energy released: 62.0 eV, ±2%

Heated to 2200 K, 1.5 ps at each temperature: C14N15, 2 C2N2 and CN